## Torsional energies (computed, gas phase, the rest relaxed at each angle, atoms numbered as in the SMILES, hydrogens last, ±0.1 kcal/mol)

### CC(=O)CN=C=O

C1-C2-C4-N5 angle (degrees)  relative energy (kcal/mol)
0                            2.6
60                           3.6
120                          3.6
180                          0.0
240                          3.6
300                          3.6

### C[P@@H]SC

C1-P2-S3-C4 angle (degrees)  relative energy (kcal/mol)
0                            5.2
60                           0.0
120                          4.5
180                          1.3
240                          0.0
300                          2.6

### N#Cc1ccc(CCCl)cc1

C6-C7-C8-Cl9 angle (degrees)  relative energy (kcal/mol)
0                             5.8
60                            0.2
120                           3.8
180                           0.0
240                           3.8
300                           0.2

### O=C(O)[C@@H]1CCO1

O1-C2-C4-C5 angle (degrees)  relative energy (kcal/mol)
0                            5.9
60                           7.5
120                          8.0
180                          10.2
240                          3.6
300                          0.3

### CCC(C)(C)CF

C1-C2-C3-C4 angle (degrees)  relative energy (kcal/mol)
0                            4.2
60                           0.2
120                          4.5
180                          0.0
240                          4.5
300                          0.2